**Calculated heats of reaction (gas phase, 298.15 K, from a machine-learned potential, ±3 kJ/mol)**

reaction: type; heat of reaction (kJ/mol)
NC(=O)c1cnnnc1 + ClCl (chlorine) → NC(=O)c1cnnnc1Cl + Cl (hydrogen chloride): chlorination of the aromatic ring; -117
NC(=O)c1cnon1 + ClCl (chlorine) → NC(=O)c1nonc1Cl + Cl (hydrogen chloride): chlorination of the aromatic ring; -92
NC(=O)c1cnsc1 + C (methane) → Cc1cnsc1 + NC=O (formamide): exchange of groups with methane; 32
NC(=O)c1nc(C(O)OCB(O)O)ns1 + ClCl (chlorine) → NC(=O)c1nc(C(O)OC(Cl)B(O)O)ns1 + Cl (hydrogen chloride): chlorination of a saturated carbon; -129